Bond dissociation enthalpies, computed (gas phase, 298.15 K, machine-learned potential, ±0.6 kcal/mol)

O=[N+]([O-])c1cnc(O)nc1:

{"bond": "C-N", "radicals_formed": "O=[N+][O-] + Oc1nc[c]cn1", "bond_dissociation_enthalpy_kcal_per_mol": 73.0}
{"bond": "O-H", "radicals_formed": "[O]c1ncc([N+](=O)[O-])cn1 + hydrogen atom, [H]", "bond_dissociation_enthalpy_kcal_per_mol": 107.3}
{"bond": "C-H", "radicals_formed": "O=[N+]([O-])c1[c]nc(O)nc1 + hydrogen atom, [H]", "bond_dissociation_enthalpy_kcal_per_mol": 109.4}
{"bond": "C-O", "radicals_formed": "O=[N+]([O-])c1cn[c]nc1 + hydroxyl radical, [OH]", "bond_dissociation_enthalpy_kcal_per_mol": 120.0}

C#Cc1cc(NC(C)=O)cc(N(C)C)c1:

{"bond": "C-N", "radicals_formed": "C#Cc1cc([N]C)cc(NC(C)=O)c1 + methyl radical, [CH3]", "bond_dissociation_enthalpy_kcal_per_mol": 71.1}
{"bond": "C-N", "radicals_formed": "C#Cc1cc([NH])cc(N(C)C)c1 + acetyl radical, C[C]=O", "bond_dissociation_enthalpy_kcal_per_mol": 84.1}
{"bond": "C-C", "radicals_formed": "C#Cc1cc(N[C]=O)cc(N(C)C)c1 + methyl radical, [CH3]", "bond_dissociation_enthalpy_kcal_per_mol": 87.8}
{"bond": "C-H", "radicals_formed": "C#Cc1cc(NC(C)=O)cc(N([CH2])C)c1 + hydrogen atom, [H]", "bond_dissociation_enthalpy_kcal_per_mol": 90.6}
{"bond": "C-N", "radicals_formed": "C#Cc1c[c]cc(NC(C)=O)c1 + C[N]C", "bond_dissociation_enthalpy_kcal_per_mol": 95.9}
{"bond": "N-H", "radicals_formed": "C#Cc1cc([N]C(C)=O)cc(N(C)C)c1 + hydrogen atom, [H]", "bond_dissociation_enthalpy_kcal_per_mol": 97.0}
{"bond": "C-H", "radicals_formed": "C#Cc1cc(NC([CH2])=O)cc(N(C)C)c1 + hydrogen atom, [H]", "bond_dissociation_enthalpy_kcal_per_mol": 97.8}
{"bond": "C-N", "radicals_formed": "C#Cc1c[c]cc(N(C)C)c1 + CC([NH])=O", "bond_dissociation_enthalpy_kcal_per_mol": 110.4}
{"bond": "C-H", "radicals_formed": "C#Cc1cc(NC(C)=O)[c]c(N(C)C)c1 + hydrogen atom, [H]", "bond_dissociation_enthalpy_kcal_per_mol": 111.4}
{"bond": "C-H", "radicals_formed": "C#Cc1[c]c(N(C)C)cc(NC(C)=O)c1 + hydrogen atom, [H]", "bond_dissociation_enthalpy_kcal_per_mol": 113.3}
{"bond": "C-H", "radicals_formed": "C#Cc1[c]c(NC(C)=O)cc(N(C)C)c1 + hydrogen atom, [H]", "bond_dissociation_enthalpy_kcal_per_mol": 115.4}
{"bond": "C-H", "radicals_formed": "[C]#Cc1cc(NC(C)=O)cc(N(C)C)c1 + hydrogen atom, [H]", "bond_dissociation_enthalpy_kcal_per_mol": 129.8}
{"bond": "C-C", "radicals_formed": "[C]#C + CC(=O)Nc1c[c]cc(N(C)C)c1", "bond_dissociation_enthalpy_kcal_per_mol": 139.7}